## Tautomers (calculated, isolated molecules, 298.15 K, ±1.7 to 4 kJ/mol)

tautomer A,tautomer B,ΔH (A to B) (kJ/mol),ΔG (A to B) (kJ/mol)
CN(C)C#CC1NC(=C(O)OCNNCN)C(=C(O)O)CS1,CN(C)C#CC1NC(C(=O)OCNNCN)C(C(=O)O)CS1,-191,-190
CN(C)C#CC1NC(C(=O)OCNNCN)C(=C(O)O)CS1,CN(C)C#CC1NC(C(=O)OCNNCN)C(C(=O)O)CS1,-114,-108
CN(C)C#CC1NC(=C(O)OCNNCN)C(C(=O)O)CS1,CN(C)C#CC1NC(C(=O)OCNNCN)C(C(=O)O)CS1,-119,-112
N=C(O)c1cccc2c1=NC(C(N)=O)C=2,NC(=O)c1cc2cccc(C(N)=O)c2[nH]1,-173,-175
N=C(O)c1cc2cccc(C(N)=O)c2[nH]1,NC(=O)c1cc2cccc(C(N)=O)c2[nH]1,-50,-52
NC(=O)c1cccc2c1=NC(=C(N)O)C=2,NC(=O)c1cc2cccc(C(N)=O)c2[nH]1,-103,-104
CS(=O)(=O)NC=C(O)O,CS(=O)(=O)NCC(=O)O,-79,-81
O=CC1C=CC(=O)N=N1,O=Cc1ccc(O)nn1,-141,-137
O=Cc1ccc(=O)[nH]n1,O=Cc1ccc(O)nn1,25,26
O=C1C=CC(=CO)N=N1,O=Cc1ccc(O)nn1,-93,-92
CC(C)CN=C(O)NCC(C)C,CC(C)CNC(=O)NCC(C)C,-71,-71